Enthalpies of isomers, computed (isolated molecules, 298.15 K, ±0.3 kcal/mol):

C13H20F2N4O2S

| isomer | enthalpy above the lowest of these (kcal/mol) |
| --- | --- |
| CC(C)(C)c1nn[nH]c1/N=C(\S)[C@H]1OCCC[C@]1(O)C(F)F | 0.3 |
| CC(C)(C)c1nn[nH]c1/N=C(\S)[C@H]1OCCC[C@@]1(O)C(F)F | 0.0 |
| CC(C)(C)c1nn[nH]c1/N=C(/S)[C@H]1OCCC[C@@]1(O)C(F)F | 4.7 |
| CC(C)(C)c1nn[nH]c1/N=C(/S)[C@H]1OCCC[C@]1(O)C(F)F | 4.9 |

C11H16N2O

| isomer | enthalpy above the lowest of these (kcal/mol) |
| --- | --- |
| COCCN(C)/C=C\c1ccncc1 | 4.5 |
| COCCN(C)/C=C/c1ccncc1 | 0.0 |